**Calculated vibrations of C=C/C=C(\C(=O)C(F)(F)F)[S@@](C)=O, C7H7F3O2S (gas phase, harmonic)**

Harmonic vibrations (cm^-1): 20, 68, 83, 129, 136, 147, 178, 195, 211, 227, 269, 302, 339, 349, 382, 411, 447, 483, 542, 582, 664, 670, 693, 772, 790, 834, 959, 963, 974, 978, 988, 1028, 1094, 1110, 1190, 1226, 1255, 1326, 1330, 1348, 1408, 1461, 1464, 1471, 1622, 1667, 1726, 3052, 3093, 3153, 3158, 3176, 3244, 3263
Zero-point energy: 83.9 kcal/mol
Entropy at 298.15 K (vibrations below 60 cm^-1 counted as 60): 484.4 J/(mol K)
Rotational constants (GHz): 0.893, 0.563, 0.388